**Enthalpies of isomers of C5H6N2O2, computed (isolated molecules, 298.15 K, from a machine-learned potential, ±0.19 kcal/mol)**

isomer: relative enthalpy (kcal/mol)
N#CC/C=N\CC(=O)O: 2.4
N#CC/C=N/CC(=O)O: 0.0